Electron affinities of radicals (calculated, isolated molecules, 298.15 K, from a machine-learned potential, ±0.4 kcal/mol):

radical: anion | electron affinity (kcal/mol)
CSCC[NH]: CSCC[NH-] | 22.6
NC1C[N]CO1: NC1C[N-]CO1 | 27.6
BrC1C[N]CCO1: BrC1C[N-]CCO1 | 33.4
NC(=O)[CH][SiH3]: NC(=O)[CH-][SiH3] | 49.9
N#CC=C[CH]C=O: N#CC=C[CH-]C=O | 62.8
Fc1cncc([S])c1: Fc1cncc([S-])c1 | 65.4